**Conformers (computed, gas phase, atoms numbered as in the SMILES, hydrogens last, machine-learned potential, ±0.4 kJ/mol)**

**C=C[C@@H](OC/C=C\CN)c1ccc(C)cc1**

conformer  shape                                                                                      energy above the lowest (kJ/mol)
1          C1-C2-C3-O4 0°; C2-C3-O4-C5 -172°; C3-O4-C5-C6 69°; O4-C5-C6-C7 -123°; C6-C7-C8-N9 128°    0.0
2          C1-C2-C3-O4 -2°; C2-C3-O4-C5 -173°; C3-O4-C5-C6 -99°; O4-C5-C6-C7 135°; C6-C7-C8-N9 -129°  3.1
3          C1-C2-C3-O4 -6°; C2-C3-O4-C5 -173°; C3-O4-C5-C6 178°; O4-C5-C6-C7 13°; C6-C7-C8-N9 -86°    6.0
4          C1-C2-C3-O4 125°; C2-C3-O4-C5 -172°; C3-O4-C5-C6 180°; O4-C5-C6-C7 113°; C6-C7-C8-N9 114°  7.3

**CC/C=C(/C)[N+](=O)[O-]**

conformer  shape                                energy above the lowest (kJ/mol)
1          C1-C2-C3-C4 99°; C3-C4-N6-O7 147°    0.0
2          C1-C2-C3-C4 -151°; C3-C4-N6-O7 150°  1.6

17
CC/C=C(/C)[N+](=O)[O-] conformer 1, 0.0 kJ/mol
C 0.32 -1.09 2.14
C -0.19 0.23 1.56
C 0.43 0.53 0.24
C -0.04 0.34 -0.99
C 0.64 0.72 -2.27
N -1.38 -0.23 -1.19
O -2.00 0.17 -2.17
O -1.79 -1.06 -0.39
H -0.09 -1.26 3.13
H 1.41 -1.09 2.21
H 0.02 -1.91 1.49
H -1.28 0.20 1.48
H 0.07 1.05 2.24
H 1.43 0.96 0.27
H 0.68 -0.13 -2.95
H 0.11 1.52 -2.77
H 1.66 1.04 -2.04

17
CC/C=C(/C)[N+](=O)[O-] conformer 2, 1.6 kJ/mol
C -2.48 0.48 -0.70
C -1.45 -0.32 0.09
C -0.14 0.40 0.16
C 1.10 -0.08 0.26
C 2.36 0.72 0.24
N 1.32 -1.53 0.34
O 2.38 -1.95 -0.12
O 0.46 -2.23 0.87
H -2.65 1.46 -0.25
H -3.43 -0.05 -0.74
H -2.15 0.64 -1.73
H -1.81 -0.48 1.11
H -1.32 -1.31 -0.34
H -0.20 1.48 0.09
H 2.94 0.51 -0.65
H 2.10 1.78 0.27
H 2.98 0.49 1.11

**O=[N+]([O-])c1ccc([C@@H](Br)CC(F)(F)F)cc1**

conformer  shape                                                                        energy above the lowest (kJ/mol)
1          O1-N2-C4-C5 178°; C6-C7-C8-Br9 -64°; C7-C8-C10-C11 66°; C8-C10-C11-F12 -67°  0.0
2          O1-N2-C4-C5 -2°; C6-C7-C8-Br9 110°; C7-C8-C10-C11 165°; C8-C10-C11-F12 -50°  5.1
3          O1-N2-C4-C5 -1°; C6-C7-C8-Br9 -42°; C7-C8-C10-C11 -51°; C8-C10-C11-F12 -51°  13.3
4          O1-N2-C4-C5 -179°; C6-C7-C8-Br9 58°; C7-C8-C10-C11 -78°; C8-C10-C11-F12 36°  22.1